Deprotonation enthalpy by substituent, calculated (gas phase, 298.15 K, ±1.9 kJ/mol):

substituent	molecule	product	deprotonation enthalpy (kJ/mol)
nitro	N#CCC(=O)C[N+](=O)[O-]	N#CCC(=O)[CH-][N+](=O)[O-]	1329.9
carboxy	N#CCC(=O)CC(=O)O	N#CCC(=O)[CH-]C(=O)O	1340.5
cyano	N#CCC(=O)CC#N	N#C[CH-]C(=O)CC#N	1353.7
formyl	N#CCC(=O)CC=O	N#CCC(=O)[CH-]C=O	1359.4
carbamoyl	N#CCC(=O)CC(N)=O	N#CCC(=O)[CH-]C(N)=O	1373.7
ethynyl	C#CCC(=O)CC#N	C#C[CH-]C(=O)CC#N	1405.5
4-methylphenyl	Cc1ccc(CC(=O)CC#N)cc1	Cc1ccc([CH-]C(=O)CC#N)cc1	1419.2
vinyl	C=CCC(=O)CC#N	C=C[CH-]C(=O)CC#N	1420.6
acetamido	CC(=O)NCC(=O)CC#N	CC(=O)N[CH-]C(=O)CC#N	1421.8
mercapto	N#CCC(=O)CS	N#CCC(=O)[CH-]S	1430.3
methylthio	CSCC(=O)CC#N	CS[CH-]C(=O)CC#N	1435.4
chloro	N#CCC(=O)CCl	N#CCC(=O)[CH-]Cl	1440.2
tert-butyl	CC(C)(C)CC(=O)CC#N	CC(C)(C)[CH-]C(=O)CC#N	1461.2
benzyl	N#CCC(=O)CCc1ccccc1	N#CCC(=O)[CH-]Cc1ccccc1	1463.5
fluoro	N#CCC(=O)CF	N#CCC(=O)[CH-]F	1466.1
isopropyl	CC(C)CC(=O)CC#N	CC(C)[CH-]C(=O)CC#N	1468.7
methoxy	COCC(=O)CC#N	CO[CH-]C(=O)CC#N	1468.9
dimethylamino	CN(C)CC(=O)CC#N	CN(C)[CH-]C(=O)CC#N	1472.4
methyl	CCC(=O)CC#N	C[CH-]C(=O)CC#N	1477.1
H	CC(=O)CC#N	[CH2-]C(=O)CC#N	1478.3